## Calculated vibrations (gas phase, harmonic)

### CN(C)CCCC[N+](=O)[O-], C6H14N2O2

Harmonic vibrations (cm^-1): 31, 48, 76, 96, 133, 215, 250, 278, 291, 352, 396, 409, 433, 483, 568, 629, 712, 764, 834, 857, 912, 972, 982, 1027, 1069, 1085, 1109, 1119, 1132, 1182, 1189, 1216, 1270, 1306, 1312, 1328, 1359, 1385, 1402, 1417, 1425, 1444, 1472, 1477, 1489, 1492, 1500, 1504, 1514, 1519, 1523, 1608, 2930, 2940, 2947, 3045, 3063, 3070, 3076, 3082, 3090, 3107, 3116, 3123, 3128, 3183
Zero-point energy: 553 kJ/mol
Entropy at 298.15 K (vibrations below 60 cm^-1 counted as 60): 437.5 J/(mol K)
Rotational constants (GHz): 2.619, 0.694, 0.629

### COC(=O)CCCCC(C)(C)C, C10H20O2

Harmonic vibrations (cm^-1): 20, 25, 45, 102, 118, 126, 156, 178, 219, 238, 253, 274, 280, 289, 336, 342, 370, 411, 420, 490, 524, 592, 661, 749, 763, 832, 888, 906, 934, 950, 952, 959, 1004, 1021, 1036, 1058, 1088, 1101, 1114, 1164, 1186, 1215, 1216, 1241, 1256, 1282, 1293, 1311, 1331, 1355, 1382, 1400, 1402, 1407, 1415, 1429, 1468, 1480, 1482, 1487, 1487, 1493, 1494, 1497, 1508, 1509, 1514, 1514, 1525, 1795, 3000, 3021, 3023, 3027, 3030, 3038, 3042, 3050, 3065, 3076, 3092, 3095, 3097, 3099, 3101, 3102, 3108, 3112, 3146, 3178
Zero-point energy: 759 kJ/mol
Entropy at 298.15 K (vibrations below 60 cm^-1 counted as 60): 506.6 J/(mol K)
Rotational constants (GHz): 1.935, 0.332, 0.317